**Bonds broken and formed (calculated, isolated molecules, 298.15 K, bond dissociation enthalpies in kcal/mol, machine-learned potential, ±0.4 kcal/mol)**

[C-]#[N+]CCCO + chlorine, ClCl → [C-]#[N+]CCC(O)Cl + hydrogen chloride, Cl
Broken: C-H in [C-]#[N+]CCCO 95.9, Cl-Cl in chlorine, ClCl 57.8
Formed: C-Cl in [C-]#[N+]CCC(O)Cl 84.2, H-Cl in hydrogen chloride, Cl 103.0
ΔH = 153.7 - 187.2 = -33.5 kcal/mol

[C-]#[N+]CCF + hydrogen, [H][H] → fluoromethane, CF + methyl isocyanide, [C-]#[N+]C
Broken: C-C in [C-]#[N+]CCF 85.0, H-H in hydrogen, [H][H] 104.1
Formed: C-H in fluoromethane, CF 101.0, C-H in methyl isocyanide, [C-]#[N+]C 95.8
ΔH = 189.1 - 196.8 = -7.7 kcal/mol

[C-]#[N+]CCN + hydrogen chloride, Cl → [C-]#[N+]CC(N)Cl + hydrogen, [H][H]
Broken: C-H in [C-]#[N+]CCN 92.5, Cl-H in hydrogen chloride, Cl 103.0
Formed: C-Cl in [C-]#[N+]CC(N)Cl 80.6, H-H in hydrogen, [H][H] 104.1
ΔH = 195.5 - 184.7 = 10.8 kcal/mol